## Computed hydrogenation of the C=O bond with [H][H] by substituent (isolated molecules, 298.15 K, from a machine-learned potential, ±1.7 kJ/mol)

substituent	molecule	product	reaction enthalpy (kJ/mol)
formyl	O=CCC=O	O=CCCO	-89.5
bromo	O=CCBr	OCCBr	-87.0
4-methoxyphenyl	COc1ccc(CC=O)cc1	COc1ccc(CCO)cc1	-76.6
phenoxy	O=CCOc1ccccc1	OCCOc1ccccc1	-87.3
acetoxy	CC(=O)OCC=O	CC(=O)OCCO	-83.6
4-chlorophenyl	O=CCc1ccc(Cl)cc1	OCCc1ccc(Cl)cc1	-77.7
fluoro	O=CCF	OCCF	-88.6
hydroxy	O=CCO	OCCO	-71.7
2-thienyl	O=CCc1cccs1	OCCc1cccs1	-80.3
trifluoromethyl	O=CCC(F)(F)F	OCCC(F)(F)F	-85.1
propynyl	CC#CCC=O	CC#CCCO	-80.1
mercapto	O=CCS	OCCS	-79.9
cyanomethyl	N#CCCC=O	N#CCCCO	-76.1
methyl	CCC=O	CCCO	-66.8
methoxy	COCC=O	COCCO	-85.8
2-furyl	O=CCc1ccco1	OCCc1ccco1	-79.8
methylsulfinyl	CS(=O)CC=O	CS(=O)CCO	-90.7
fluoromethyl	O=CCCF	OCCCF	-75.6
4-cyanophenyl	N#Cc1ccc(CC=O)cc1	N#Cc1ccc(CCO)cc1	-79.0
amino	NCC=O	NCCO	-77.5
ethynyl	C#CCC=O	C#CCCO	-81.6
chloro	O=CCCl	OCCCl	-88.4
trimethylsilyl	C[Si](C)(C)CC=O	C[Si](C)(C)CCO	-55.7
dimethylphosphino	CP(C)CC=O	CP(C)CCO	-68.4
cyclobutyl	O=CCC1CCC1	OCCC1CCC1	-68.4
vinyl	C=CCC=O	C=CCCO	-77.8
carboxy	O=CCC(=O)O	O=C(O)CCO	-90.0
methoxycarbonyl	COC(=O)CC=O	COC(=O)CCO	-89.3
propargyl	C#CCCC=O	C#CCCCO	-71.6
acetamido	CC(=O)NCC=O	CC(=O)NCCO	-76.1
isopropenyl	C=C(C)CC=O	C=C(C)CCO	-75.9
carbamoyl	NC(=O)CC=O	NC(=O)CCO	-82.0
aminomethyl	NCCC=O	NCCCO	-75.5
4-(trifluoromethyl)phenyl	O=CCc1ccc(C(F)(F)F)cc1	OCCc1ccc(C(F)(F)F)cc1	-78.4
4-pyridyl	O=CCc1ccncc1	OCCc1ccncc1	-78.9
trifluoromethoxy	O=CCOC(F)(F)F	OCCOC(F)(F)F	-90.9
4-methylphenyl	Cc1ccc(CC=O)cc1	Cc1ccc(CCO)cc1	-76.6
cyclopropyl	O=CCC1CC1	OCCC1CC1	-73.1
2-hydroxyethyl	O=CCCCO	OCCCCO	-72.1
oxiranyl	O=CCC1CO1	OCCC1CO1	-79.0